Bonds broken and formed, computed (isolated molecules, 298.15 K, bond dissociation enthalpies in kJ/mol, ±1.9 kJ/mol)

O=C(Br)CCCO + C (methane) -> CCO (ethanol) + CCC(=O)Br
Broken: C-C in O=C(Br)CCCO 367, C-H in C (methane) 438
Formed: C-C in CCO (ethanol) 364, C-H in CCC(=O)Br 428
ΔH = 805 - 792 = 13 kJ/mol